## Calculated bond dissociation enthalpies (isolated molecules, 298.15 K, some bonds left out, ±2 kJ/mol)

### NC(=O)COc1cccc(C2CC2)c1

bond,radicals formed,bond dissociation enthalpy (kJ/mol)
C-O,[CH2]C(N)=O + [O]c1cccc(C2CC2)c1,265.7
C-C,N[C]=O + [CH2]Oc1cccc(C2CC2)c1,357.2
C-H,NC(=O)[CH]Oc1cccc(C2CC2)c1 + [H] (hydrogen atom),378.4
C-H,NC(=O)COc1cccc([C]2CC2)c1 + [H] (hydrogen atom),407.9
C-O,NC(=O)C[O] + [c]1cccc(C2CC2)c1,422.4
C-N,[NH2] (amino radical) + O=[C]COc1cccc(C2CC2)c1,425.0
C-H,NC(=O)COc1cccc(C2[CH]C2)c1 + [H] (hydrogen atom),453.1
C-H,NC(=O)COc1[c]c(C2CC2)ccc1 + [H] (hydrogen atom),470.1
C-H,NC(=O)COc1c[c]cc(C2CC2)c1 + [H] (hydrogen atom),471.1
C-C,NC(=O)COc1c[c]ccc1 + [CH]1CC1,471.8
C-H,NC(=O)COc1cc[c]c(C2CC2)c1 + [H] (hydrogen atom),473.4
C-H,NC(=O)COc1[c]ccc(C2CC2)c1 + [H] (hydrogen atom),474.3
N-H,[NH]C(=O)COc1cccc(C2CC2)c1 + [H] (hydrogen atom),482.8

### CC1(F)CCNCC1

bond,radicals formed,bond dissociation enthalpy (kJ/mol)
C-C,[CH3] (methyl radical) + F[C]1CCNCC1,384.9
C-H,CC1(F)C[CH]NCC1 + [H] (hydrogen atom),388.2
N-H,CC1(F)CC[N]CC1 + [H] (hydrogen atom),399.2
C-H,CC1(F)[CH]CNCC1 + [H] (hydrogen atom),424.8
C-H,[CH2]C1(F)CCNCC1 + [H] (hydrogen atom),432.7
C-F,C[C]1CCNCC1 + [F] (fluorine atom),489.3

### CCc1cc(C(N)=O)[nH]n1

bond,radicals formed,bond dissociation enthalpy (kJ/mol)
C-C,[CH3] (methyl radical) + [CH2]c1cc(C(N)=O)[nH]n1,334.2
C-H,C[CH]c1cc(C(N)=O)[nH]n1 + [H] (hydrogen atom),373.0
C-N,CCc1cc([C]=O)[nH]n1 + [NH2] (amino radical),421.5
C-H,[CH2]Cc1cc(C(N)=O)[nH]n1 + [H] (hydrogen atom),424.5
N-H,CCC1=N[N]C(C(N)=O)=C1 + [H] (hydrogen atom),436.8
C-C,[CH2]C (ethyl radical) + NC(=O)c1c[c]n[nH]1,454.5
C-C,CCc1c[c][nH]n1 + N[C]=O,457.4
N-H,CCc1cc(C([NH])=O)[nH]n1 + [H] (hydrogen atom),469.0
C-H,CCc1[c]c(C(N)=O)[nH]n1 + [H] (hydrogen atom),499.8

### Cc1ccc(C(Cc2ccc(N)cc2)N=O)cc1

bond,radicals formed,bond dissociation enthalpy (kJ/mol)
C-N,Cc1ccc([CH]Cc2ccc(N)cc2)cc1 + [N]=O,123.3
C-C,Cc1ccc([CH]N=O)cc1 + [CH2]c1ccc(N)cc1,187.3
C-H,Cc1ccc([C](Cc2ccc(N)cc2)N=O)cc1 + [H] (hydrogen atom),273.9
C-C,Cc1cc[c]cc1 + Nc1ccc(C[CH]N=O)cc1,306.4
C-H,Cc1ccc(C([CH]c2ccc(N)cc2)N=O)cc1 + [H] (hydrogen atom),368.8
C-H,[CH2]c1ccc(C(Cc2ccc(N)cc2)N=O)cc1 + [H] (hydrogen atom),373.7
N-H,Cc1ccc(C(Cc2ccc([NH])cc2)N=O)cc1 + [H] (hydrogen atom),378.0
C-C,[CH3] (methyl radical) + Nc1ccc(CC(N=O)c2cc[c]cc2)cc1,432.6
C-N,Cc1ccc(C(Cc2cc[c]cc2)N=O)cc1 + [NH2] (amino radical),435.8
C-H,Cc1ccc(C(Cc2[c]cc(N)cc2)N=O)cc1 + [H] (hydrogen atom),470.4
C-H,Cc1c[c]c(C(Cc2ccc(N)cc2)N=O)cc1 + [H] (hydrogen atom),471.5
C-H,Cc1ccc(C(Cc2c[c]c(N)cc2)N=O)cc1 + [H] (hydrogen atom),473.3